**Isomers (computed, gas phase, 298.15 K)**

C2H6O3S2 (±0.3 kcal/mol):

| isomer | relative enthalpy (kcal/mol) |
| --- | --- |
| CSCS(=O)(=O)O | 0.0 |
| CS(=O)(=O)OCS | 8.9 |
| CS(=O)(=O)[C@H](O)S | 11.0 |

C6H11NO3 (±0.2 kcal/mol):

| isomer | relative enthalpy (kcal/mol) |
| --- | --- |
| COCCC(=O)/C=C(/N)O | 0.0 |
| COCCC(=O)/C=C(\N)O | 6.0 |

C12H14N2O (±0.7 kcal/mol):

| isomer | relative enthalpy (kcal/mol) |
| --- | --- |
| COc1ccc2ccc(N(C)C)nc2c1 | 0.0 |
| C#CCNC(=O)[C@H](N)c1ccc(C)cc1 | 23.0 |

C7H12N2O2 (±0.2 kcal/mol):

| isomer | relative enthalpy (kcal/mol) |
| --- | --- |
| C=C(C)CC(=O)O/N=C/CN | 0.0 |
| C=C(C)CC(=O)O/N=C\CN | 1.0 |